## Reaction energies (calculated, isolated molecules, 298.15 K, from a machine-learned potential, ±3 kJ/mol)

| reaction | type | ΔH (kJ/mol) | Gibbs energy of reaction (kJ/mol) | log10 K |
| --- | --- | --- | --- | --- |
| C#Cc1ccc(C(=O)OC)o1 + O (water) → C#Cc1ccc(C(=O)O)o1 + CO (methanol) | hydrolysis of the C(=O)-O bond | 21.5 | 17.0 | -3.0 |
| C#Cc1ccc(C(=O)OC)o1 + ClCl (chlorine) → C#Cc1ccc(C(=O)OCCl)o1 + Cl (hydrogen chloride) | chlorination of a saturated carbon | -116.3 | -112.7 | 19.7 |
| O=C(CF)OCc1ccc(F)cc1 + ClCl (chlorine) → O=C(CF)OCc1ccc(F)c(Cl)c1 + Cl (hydrogen chloride) | chlorination of the aromatic ring | -110.7 | -107.9 | 18.9 |
| O=C(CF)OCc1ccc(F)cc1 + ClCl (chlorine) → O=C(CF)OCc1ccc(F)cc1Cl + Cl (hydrogen chloride) | chlorination of the aromatic ring | -119.6 | -116.2 | 20.4 |
| COc1ccc(C(N)=O)o1 + ClCl (chlorine) → NC(=O)c1ccc(OCCl)o1 + Cl (hydrogen chloride) | chlorination of a saturated carbon | -118.8 | -115.1 | 20.2 |
| COc1ccc(C(N)=O)o1 + ClCl (chlorine) → COc1cc(Cl)c(C(N)=O)o1 + Cl (hydrogen chloride) | chlorination of the aromatic ring | -102.9 | -101.9 | 17.9 |
| Oc1cccc2cc(C3CC3)[nH]c12 + ClCl (chlorine) → Oc1ccc(Cl)c2cc(C3CC3)[nH]c12 + Cl (hydrogen chloride) | chlorination of the aromatic ring | -125.6 | -123.5 | 21.6 |
| Oc1cccc2cc(C3CC3)[nH]c12 + ClCl (chlorine) → Oc1cccc2c(Cl)c(C3CC3)[nH]c12 + Cl (hydrogen chloride) | chlorination of the aromatic ring | -116.7 | -115.0 | 20.1 |